Calculated positions (Å), displacements from the relaxed shape (Å), forces (eV/Å, ±0.009) and work on the way back, half of force times distance (eV), distorted molecules. Atoms in the order of the SMILES, hydrogens last

CC(=O)N/C=C\C(=O)Cc1ccccc1

atom  x (Å)   y (Å)   z (Å)   dx (Å)  dy (Å)  dz (Å)  Fx (eV/Å)  Fy (eV/Å)  Fz (eV/Å)  work (eV)
C1    2.289   -4.428  0.808   0.004   0.028   0.004   -0.684     -0.843     -2.779     0.019
C2    0.867   -3.929  0.793   -0.008  0.005   -0.046  -2.880     -0.871     0.987      0.013
O3    -0.144  -4.680  0.869   -0.035  -0.039  0.033   2.727      2.065      -0.468     0.096
N4    0.773   -2.530  0.809   -0.016  0.024   -0.083  -0.111     0.076      0.417      0.016
C5    -0.397  -1.785  0.984   0.011   0.115   0.027   -1.549     -6.186     -0.929     0.377
C6    -0.570  -0.493  1.051   -0.040  0.062   0.044   4.774      -0.532     -0.471     0.122
C7    0.618   0.342   0.951   0.000   -0.001  -0.054  -0.726     1.831      1.659      0.046
O8    1.778   -0.045  0.926   -0.001  0.013   -0.021  -0.249     -0.160     -0.380     -0.003
C9    0.290   1.848   1.089   -0.033  0.019   0.028   1.364      0.113      -0.554     0.029
C10   -0.438  2.287   -0.165  -0.018  0.012   0.010   2.120      -1.002     0.829      0.021
C11   0.225   2.146   -1.377  0.017   -0.066  0.043   -5.288     2.523      -1.032     0.150
C12   -0.483  2.607   -2.528  -0.015  0.015   0.043   5.609      -2.160     -1.544     0.091
C13   -1.707  3.069   -2.442  0.077   0.027   0.051   -6.712     2.104      -2.626     0.297
C14   -2.450  3.077   -1.264  -0.034  -0.032  -0.007  1.786      -0.225     2.504      0.036
C15   -1.720  2.711   -0.077  0.015   -0.015  0.028   -3.017     0.854      -0.791     0.040
H16   2.900   -3.915  0.030   0.023   0.013   -0.028  -0.419     -0.313     0.578      0.015
H17   2.254   -5.508  0.581   -0.011  0.009   0.000   0.080      0.579      0.082      -0.002
H18   2.738   -4.302  1.734   -0.016  -0.003  -0.041  0.715      0.419      1.800      0.043
H19   1.646   -2.037  0.897   0.032   -0.073  0.011   0.053      0.350      -0.193     0.013
H20   -1.288  -2.561  0.935   -0.020  -0.006  -0.028  1.649      1.882      0.325      0.027
H21   -1.496  -0.166  1.016   0.024   -0.038  -0.028  -4.027     1.986      0.101      0.087
H22   -0.337  2.073   1.965   -0.056  0.038   0.019   0.412      -0.326     -0.171     0.019
H23   1.297   2.342   1.161   0.022   -0.006  0.004   -1.042     -0.190     0.117      0.011
H24   1.174   1.892   -1.473  -0.056  0.034   0.009   4.054      -1.408     -0.145     0.138
H25   0.086   2.510   -3.545  0.056   -0.029  -0.016  -1.310     0.397      1.952      0.058
H26   -2.379  3.420   -3.395  -0.069  0.081   -0.006  2.175      -0.899     2.091      0.118
H27   -3.467  3.427   -1.122  -0.031  -0.033  0.067   0.156      -0.046     -0.556     0.020
H28   -2.213  2.759   0.917   0.018   -0.021  0.061   0.335      -0.016     -0.804     0.021

Sum of the work: 1.918 eV. Energy above the relaxed shape: 1.932 eV

CC(=O)c1cccc(/C=C\[S@](C)=O)c1

atom  x (Å)   y (Å)   z (Å)   dx (Å)  dy (Å)  dz (Å)  Fx (eV/Å)  Fy (eV/Å)  Fz (eV/Å)  work (eV)
C1    1.093   0.914   2.892   0.000   0.000   0.000   0.410      -0.698     -0.136     0.000
C2    -0.064  1.762   2.434   0.000   0.000   0.000   4.049      -14.529    -7.548     0.000
O3    -0.311  2.680   2.922   0.034   -0.126  -0.066  -4.310     15.996     8.460      1.360
C4    -0.880  1.283   1.272   0.000   0.000   0.000   -0.164     -0.709     -0.720     0.000
C5    -1.997  2.022   0.884   0.000   0.000   0.000   0.078      -0.033     0.041      0.000
C6    -2.779  1.593   -0.180  0.000   0.000   0.000   -0.020     0.002      0.006      0.000
C7    -2.439  0.435   -0.870  0.000   0.000   0.000   -0.005     0.006      -0.017     0.000
C8    -1.302  -0.295  -0.517  0.000   0.000   0.000   -0.005     -0.027     -0.030     0.000
C9    -0.940  -1.490  -1.290  0.000   0.000   0.000   0.007      0.041      0.009      0.000
C10   0.298   -1.886  -1.617  0.000   0.000   0.000   -0.006     -0.020     -0.013     0.000
S11   1.744   -0.931  -1.206  0.000   0.000   0.000   0.006      -0.007     0.000      0.000
C12   2.762   -1.601  -2.522  0.000   0.000   0.000   -0.027     0.019      -0.022     0.000
O13   2.314   -1.450  0.067   0.000   0.000   0.000   0.002      -0.004     -0.005     0.000
C14   -0.541  0.125   0.578   0.000   0.000   0.000   -0.104     0.035      -0.072     0.000
H15   1.782   0.702   2.075   0.000   0.000   0.000   0.055      -0.041     0.032      0.000
H16   1.609   1.433   3.694   0.000   0.000   0.000   -0.020     0.024      -0.010     0.000
H17   0.728   -0.047  3.255   0.000   0.000   0.000   0.053      -0.031     0.005      0.000
H18   -2.240  2.919   1.436   0.000   0.000   0.000   -0.018     0.001      -0.017     0.000
H19   -3.653  2.157   -0.472  0.000   0.000   0.000   -0.003     -0.006     -0.008     0.000
H20   -3.048  0.103   -1.702  0.000   0.000   0.000   0.003      0.001      0.006      0.000
H21   -1.765  -2.104  -1.635  0.000   0.000   0.000   -0.010     -0.014     -0.003     0.000
H22   0.461   -2.814  -2.153  0.000   0.000   0.000   0.004      0.008      0.007      0.000
H23   2.836   -2.679  -2.398  0.000   0.000   0.000   0.005      -0.014     0.009      0.000
H24   3.743   -1.143  -2.425  0.000   0.000   0.000   0.011      0.003      0.006      0.000
H25   2.319   -1.342  -3.482  0.000   0.000   0.000   0.009      -0.007     0.008      0.000
H26   0.303   -0.471  0.896   0.000   0.000   0.000   -0.001     0.006      0.013      0.000

Sum of the work: 1.360 eV. Energy above the relaxed shape: 1.149 eV

CC(=O)CCOCCO

atom  x (Å)   y (Å)   z (Å)   dx (Å)  dy (Å)  dz (Å)  Fx (eV/Å)  Fy (eV/Å)  Fz (eV/Å)  work (eV)
C1    0.607   2.556   1.786   -0.058  0.032   0.022   7.539      -1.737     -2.857     0.278
C2    0.243   1.125   1.362   0.066   -0.066  0.089   -9.074     13.933     -3.797     0.928
O3    0.756   0.209   1.610   0.010   0.048   0.041   7.353      -12.660    3.315      0.199
C4    -1.132  1.215   0.513   -0.066  0.006   0.103   4.051      2.427      -3.333     0.298
C5    -1.303  0.058   -0.287  -0.029  0.132   0.068   0.162      -7.713     -2.362     0.592
O6    -0.109  -0.206  -1.295  0.121   -0.044  0.011   -2.332     2.202      1.587      0.181
C7    -0.026  -1.497  -1.876  0.008   -0.026  -0.055  -4.078     -0.160     2.748      0.090
C8    0.944   -2.197  -1.114  -0.122  -0.001  -0.037  5.380      1.219      3.360      0.391
O9    0.621   -2.515  0.301   -0.125  -0.074  0.026   0.838      3.865      -0.749     0.205
H10   1.183   3.087   0.812   0.164   -0.019  -0.101  -2.328     -1.068     2.293      0.297
H11   1.579   2.462   2.421   0.108   0.072   -0.057  -1.935     0.203      -0.386     0.086
H12   -0.132  3.059   2.240   0.022   -0.026  0.023   -2.528     2.032      1.189      0.041
H13   -0.998  2.067   -0.333  0.012   0.011   -0.057  -0.500     -1.134     2.519      0.081
H14   -1.962  1.284   1.106   -0.046  -0.116  0.034   -2.009     0.907      1.653      -0.022
H15   -2.283  -0.122  -0.887  -0.038  -0.061  -0.025  1.597      0.963      0.884      0.071
H16   -1.244  -0.949  0.377   0.010   -0.022  0.052   -0.223     2.217      -1.201     0.057
H17   -0.993  -2.121  -1.677  -0.027  -0.079  0.089   1.038      1.286      -0.771     0.099
H18   0.142   -1.364  -2.889  -0.103  0.001   -0.018  0.518      -0.118     -1.957     0.009
H19   1.389   -3.029  -1.468  0.159   0.137   0.080   0.116      -3.492     -1.702     0.298
H20   2.041   -1.631  -1.148  0.050   -0.014  0.013   -2.692     -0.283     0.442      0.062
H21   0.829   -1.586  0.740   0.038   0.014   -0.009  -0.892     -2.889     -0.873     0.033

Sum of the work: 4.274 eV. Energy above the relaxed shape: 4.329 eV

CC#Cc1cccc(-c2ccc(C#N)cc2)c1

atom  x (Å)   y (Å)   z (Å)   dx (Å)  dy (Å)  dz (Å)  Fx (eV/Å)  Fy (eV/Å)  Fz (eV/Å)  work (eV)
C1    3.985   -0.010  4.224   -0.021  0.080   0.081   0.498      -5.103     -1.776     0.281
C2    2.748   0.187   3.454   -0.071  -0.054  0.091   0.579      0.632      0.274      0.025
C3    1.795   0.523   2.783   -0.040  0.006   0.064   0.696      -0.435     0.981      -0.016
C4    0.636   0.823   2.062   -0.035  -0.022  0.108   -2.107     1.382      -3.011     0.141
C5    -0.316  1.856   2.443   -0.073  0.061   0.021   0.563      -3.941     -3.773     0.180
C6    -1.456  2.114   1.648   -0.084  0.018   -0.027  5.578      -4.536     -2.032     0.248
C7    -1.610  1.536   0.393   -0.003  0.079   -0.070  -1.452     -1.205     -1.119     0.006
C8    -0.690  0.528   -0.044  0.015   0.023   -0.025  -0.220     1.765      2.407      0.011
C9    -0.894  -0.183  -1.260  0.056   0.000   0.043   -2.434     -0.830     -2.258     0.117
C10   -2.298  -0.615  -1.720  -0.056  -0.041  -0.052  4.309      2.371      3.624      0.263
C11   -2.438  -1.249  -2.884  0.039   -0.023  -0.016  -3.204     0.119      0.549      0.068
C12   -1.444  -1.504  -3.759  -0.032  -0.006  -0.031  5.885      3.734      5.120      0.185
C13   -1.726  -2.064  -4.898  -0.077  0.111   0.071   -0.980     -7.211     -11.420    0.768
N14   -1.840  -2.756  -5.935  0.002   -0.032  0.036   0.423      4.212      5.871      -0.039
C15   -0.047  -1.071  -3.368  0.070   0.042   0.011   -3.380     0.194      1.579      0.106
C16   0.206   -0.378  -2.075  0.100   0.083   0.102   -2.624     -3.234     -4.204     0.480
C17   0.451   0.263   0.738   0.021   0.055   0.004   -0.109     -0.552     0.868      0.015
H18   4.210   -1.285  4.251   0.050   -0.118  0.080   -0.785     3.323      -0.062     0.218
H19   3.937   0.207   5.249   0.033   -0.059  0.082   -0.077     0.835      1.115      -0.020
H20   4.894   0.291   3.701   0.002   -0.078  -0.010  -0.312     0.588      0.252      0.025
H21   -0.068  2.287   3.310   -0.012  -0.001  -0.055  0.133      1.954      3.152      0.088
H22   -1.998  2.794   2.008   0.074   -0.045  -0.026  -4.828     5.268      2.299      0.327
H23   -2.550  1.711   -0.291  -0.071  -0.003  -0.169  1.997      -0.045     1.604      0.206
H24   -3.046  -0.354  -0.963  0.019   0.033   0.031   -0.109     -0.476     -0.783     0.021
H25   -3.452  -1.494  -3.151  0.024   0.040   -0.012  -0.167     -0.323     -0.250     0.007
H26   0.666   -1.322  -4.104  -0.036  -0.004  -0.051  1.122      0.040      -0.344     0.012
H27   1.209   -0.259  -1.831  0.102   -0.114  0.089   1.376      0.790      0.591      -0.051
H28   1.136   -0.512  0.328   0.008   0.031   -0.062  -0.371     0.678      0.748      0.014

Sum of the work: 3.686 eV. Energy above the relaxed shape: 3.810 eV